Conformers of C=CCCC(=O)/C=C(\O)C(C)C, calculated (isolated molecules, atoms numbered as in the SMILES, hydrogens last, ±0.4 kJ/mol):

| conformer | shape | relative energy (kJ/mol) |
| --- | --- | --- |
| 1 | C1-C2-C3-C4 -118°; C2-C3-C4-C5 -178°; C3-C4-C5-O6 3°; C4-C5-C7-C8 180°; C7-C8-O9-H21 0°; hydrogen bond O9-H···O6 1.65 Å | 0.00 |
| 2 | C1-C2-C3-C4 -117°; C2-C3-C4-C5 -67°; C3-C4-C5-O6 -17°; C4-C5-C7-C8 178°; C7-C8-O9-H21 0°; hydrogen bond O9-H···O6 1.64 Å | 0.59 |
| 3 | C1-C2-C3-C4 0°; C2-C3-C4-C5 -180°; C3-C4-C5-O6 0°; C4-C5-C7-C8 180°; C7-C8-O9-H21 0°; hydrogen bond O9-H···O6 1.65 Å | 0.62 |
| 4 | C1-C2-C3-C4 -114°; C2-C3-C4-C5 66°; C3-C4-C5-O6 60°; C4-C5-C7-C8 178°; C7-C8-O9-H21 0°; hydrogen bond O9-H···O6 1.62 Å | 0.95 |
| 5 | C1-C2-C3-C4 0°; C2-C3-C4-C5 -71°; C3-C4-C5-O6 -36°; C4-C5-C7-C8 179°; C7-C8-O9-H21 0°; hydrogen bond O9-H···O6 1.63 Å | 1.00 |